## Calculated vibrations (gas phase, harmonic)

### NC(=O)[C@H]1CO[C@H]2C[C@@H]3C[C@H](CNc4ccccc4)C[C@H]3[C@@H]21, C18H24N2O2

Frequencies (harmonic, cm-1): 26, 45, 51, 55, 71, 74, 105, 116, 150, 196, 212, 249, 257, 282, 298, 311, 351, 362, 396, 406, 417, 422, 473, 478, 500, 525, 565, 586, 598, 608, 615, 626, 631, 669, 692, 706, 764, 770, 782, 804, 834, 838, 860, 876, 890, 916, 947, 954, 973, 977, 992, 996, 1001, 1010, 1016, 1040, 1047, 1050, 1068, 1091, 1097, 1103, 1106, 1115, 1130, 1142, 1155, 1169, 1172, 1173, 1197, 1201, 1219, 1237, 1244, 1255, 1261, 1272, 1281, 1290, 1293, 1297, 1306, 1331, 1339, 1346, 1355, 1360, 1362, 1370, 1383, 1398, 1399, 1422, 1439, 1458, 1471, 1496, 1500, 1502, 1510, 1522, 1532, 1550, 1631, 1633, 1652, 1761, 2920, 3003, 3016, 3022, 3032, 3039, 3044, 3048, 3056, 3056, 3065, 3097, 3106, 3117, 3124, 3129, 3157, 3181, 3188, 3202, 3209, 3580, 3596, 3720
Zero-point energy: 10.896 eV
Entropy at 298.15 K (vibrations below 60 cm^-1 counted as 60): 592.1 J/(mol K)
Rotational constants (GHz): 0.357, 0.268, 0.188

### NC(=O)[C@H]1CO[C@H]2SC[C@@H]21, C6H9NO2S

Frequencies (harmonic, cm-1): 32, 90, 118, 169, 190, 250, 309, 348, 380, 457, 562, 585, 618, 631, 668, 757, 818, 842, 900, 921, 988, 993, 1018, 1073, 1094, 1105, 1134, 1163, 1183, 1205, 1241, 1272, 1283, 1322, 1363, 1390, 1408, 1446, 1490, 1514, 1628, 1770, 2991, 3058, 3071, 3076, 3084, 3144, 3166, 3609, 3751
Zero-point energy: 4.134 eV
Entropy at 298.15 K (vibrations below 60 cm^-1 counted as 60): 406.4 J/(mol K)
Rotational constants (GHz): 2.249, 0.756, 0.644